**Computed vibrations (isolated molecules, harmonic)**

CS[C@@]12CCCC[C@@H]1OC[C@@H](C)[C@H](NO)C2, C12H23NO2S

Harmonic vibrations (cm^-1): 30, 79, 91, 110, 126, 161, 180, 194, 207, 215, 218, 228, 286, 292, 310, 323, 335, 359, 375, 382, 420, 437, 479, 490, 518, 545, 591, 628, 692, 742, 772, 777, 837, 880, 898, 916, 922, 941, 952, 968, 979, 987, 997, 1008, 1038, 1064, 1076, 1090, 1107, 1114, 1142, 1146, 1157, 1169, 1184, 1201, 1212, 1241, 1258, 1279, 1290, 1300, 1326, 1335, 1340, 1352, 1354, 1364, 1369, 1375, 1381, 1389, 1396, 1408, 1416, 1420, 1433, 1468, 1484, 1487, 1491, 1494, 1498, 1500, 1507, 1508, 1517, 1531, 2973, 2989, 2992, 3024, 3029, 3039, 3042, 3043, 3045, 3048, 3050, 3069, 3074, 3084, 3096, 3098, 3101, 3102, 3114, 3134, 3143, 3503, 3835
Zero-point energy: 913 kJ/mol
Entropy at 298.15 K (vibrations below 60 cm^-1 counted as 60): 533.0 J/(mol K)
Rotational constants (GHz): 0.682, 0.405, 0.296

CS[C@@]12CCCC[C@@H]1OC[C@H](C)[C@@H](NO)C2, C12H23NO2S

Harmonic vibrations (cm^-1): 56, 104, 110, 117, 144, 173, 182, 190, 197, 209, 222, 233, 249, 275, 294, 311, 331, 361, 375, 392, 415, 449, 473, 477, 508, 596, 608, 635, 694, 736, 772, 775, 839, 875, 891, 908, 931, 939, 949, 960, 982, 984, 987, 1012, 1030, 1058, 1078, 1083, 1100, 1120, 1124, 1154, 1159, 1172, 1182, 1212, 1217, 1246, 1258, 1282, 1294, 1304, 1319, 1329, 1341, 1353, 1357, 1365, 1370, 1374, 1388, 1390, 1393, 1406, 1409, 1414, 1425, 1471, 1485, 1490, 1493, 1497, 1498, 1508, 1508, 1514, 1518, 1521, 2983, 2989, 3022, 3028, 3032, 3039, 3041, 3043, 3046, 3049, 3056, 3072, 3073, 3083, 3094, 3096, 3100, 3101, 3136, 3140, 3146, 3456, 3841
Zero-point energy: 914 kJ/mol
Entropy at 298.15 K (vibrations below 60 cm^-1 counted as 60): 528.5 J/(mol K)
Rotational constants (GHz): 0.673, 0.441, 0.317